## Computed geometry (isolated molecules, Å, at the energy minimum)

### O=C(O)CCC(=O)/C=C(\O)S, C6H8O4S

19
O=C(O)CCC(=O)/C=C(\O)S C6H8O4S
O 1.35 -0.90 1.79
C 2.16 -0.22 1.22
O 3.18 0.39 1.85
C 2.18 0.05 -0.26
C 0.95 -0.52 -0.94
C -0.31 0.18 -0.50
O -0.24 1.33 -0.03
C -1.56 -0.50 -0.68
C -2.72 0.13 -0.30
O -2.74 1.34 0.21
S -4.27 -0.66 -0.47
H 3.09 0.16 2.78
H 3.10 -0.39 -0.67
H 2.25 1.12 -0.41
H 0.86 -1.59 -0.74
H 1.03 -0.40 -2.02
H -1.59 -1.50 -1.08
H -1.78 1.62 0.24
H -4.95 0.38 0.02

Rotational constants (GHz): 2.443, 0.390, 0.388

### CC[C@@H]1CC[C@@H]2C[C@@H](C(=O)OC)SC[C@@H]12, C12H20O2S

35
CC[C@@H]1CC[C@@H]2C[C@@H](C(=O)OC)SC[C@@H]12 C12H20O2S
C -4.34 0.37 -0.90
C -3.03 -0.38 -1.11
C -1.82 0.37 -0.58
C -1.53 1.69 -1.33
C 0.01 1.78 -1.46
C 0.54 0.70 -0.52
C 1.96 0.24 -0.78
C 2.41 -0.92 0.12
C 2.59 -0.54 1.57
O 1.85 0.16 2.21
O 3.69 -1.12 2.08
C 3.88 -0.90 3.48
S 1.28 -2.35 0.06
C -0.30 -1.52 0.33
C -0.50 -0.40 -0.68
H -4.31 1.34 -1.40
H -4.51 0.56 0.16
H -5.19 -0.18 -1.28
H -2.88 -0.58 -2.17
H -3.10 -1.36 -0.62
H -1.99 0.59 0.48
H -1.93 2.55 -0.79
H -2.00 1.68 -2.31
H 0.40 2.77 -1.23
H 0.31 1.55 -2.49
H 0.47 1.07 0.51
H 2.04 -0.10 -1.81
H 2.66 1.07 -0.65
H 3.35 -1.32 -0.24
H 4.80 -1.41 3.73
H 3.05 -1.32 4.04
H 3.95 0.16 3.69
H -1.05 -2.31 0.22
H -0.35 -1.13 1.35
H -0.41 -0.82 -1.69

Rotational constants (GHz): 1.087, 0.287, 0.271

### CC[C@@H]1CC[C@@H]2C[C@H](C(=O)OC)SC[C@H]12, C12H20O2S

35
CC[C@@H]1CC[C@@H]2C[C@H](C(=O)OC)SC[C@H]12 C12H20O2S
C -3.46 -1.68 1.54
C -3.10 -0.47 0.69
C -1.77 0.16 1.09
C -1.41 1.42 0.28
C 0.13 1.52 0.31
C 0.60 0.31 1.13
C 2.02 -0.19 0.85
C 2.22 -0.95 -0.47
C 2.21 -0.04 -1.68
O 1.38 -0.01 -2.56
O 3.28 0.77 -1.65
C 3.34 1.71 -2.73
S 1.08 -2.34 -0.62
C -0.47 -1.44 -0.38
C -0.52 -0.73 0.96
H -3.52 -1.41 2.60
H -2.72 -2.47 1.44
H -4.43 -2.09 1.25
H -3.07 -0.74 -0.36
H -3.88 0.29 0.78
H -1.84 0.45 2.15
H -1.90 2.31 0.68
H -1.77 1.31 -0.75
H 0.47 2.45 0.77
H 0.52 1.50 -0.70
H 0.58 0.60 2.18
H 2.71 0.65 0.88
H 2.31 -0.88 1.65
H 3.21 -1.40 -0.44
H 4.27 2.25 -2.59
H 3.34 1.18 -3.69
H 2.49 2.38 -2.70
H -0.60 -0.76 -1.22
H -1.24 -2.20 -0.44
H -0.48 -1.48 1.75

Rotational constants (GHz): 0.967, 0.359, 0.317

### CC[C@@H]1CC[C@H]2C[C@@H](C(=O)OC)SC[C@H]12, C12H20O2S

35
CC[C@@H]1CC[C@H]2C[C@@H](C(=O)OC)SC[C@H]12 C12H20O2S
C 1.68 -3.15 -2.81
C 1.33 -1.82 -2.15
C 1.19 -1.94 -0.63
C -0.00 -2.86 -0.23
C -0.87 -2.04 0.74
C -0.61 -0.61 0.30
C -1.09 0.48 1.25
C -0.74 1.86 0.72
C -1.21 2.94 1.67
O -1.44 2.78 2.84
O -1.33 4.12 1.05
C -1.73 5.20 1.90
S 1.05 2.11 0.50
C 1.40 0.67 -0.54
C 0.90 -0.61 0.10
H 0.91 -3.89 -2.64
H 2.62 -3.54 -2.40
H 1.80 -3.03 -3.88
H 0.40 -1.43 -2.57
H 2.11 -1.09 -2.39
H 2.13 -2.36 -0.25
H 0.32 -3.81 0.19
H -0.59 -3.09 -1.12
H -1.92 -2.32 0.70
H -0.53 -2.17 1.77
H -1.09 -0.45 -0.68
H -2.17 0.42 1.39
H -0.63 0.35 2.23
H -1.22 2.04 -0.25
H -0.99 5.35 2.69
H -2.69 4.99 2.36
H -1.78 6.08 1.26
H 2.48 0.67 -0.67
H 0.95 0.82 -1.53
H 1.35 -0.67 1.10

Rotational constants (GHz): 1.345, 0.257, 0.230

### FC(F)COc1cccc2ccncc12, C11H9F2NO

24
FC(F)COc1cccc2ccncc12 C11H9F2NO
F -2.75 1.05 -3.01
C -3.16 0.05 -2.20
F -3.94 -0.78 -2.93
C -1.98 -0.73 -1.69
O -1.28 0.13 -0.82
C -0.15 -0.36 -0.25
C 0.35 -1.63 -0.46
C 1.53 -2.03 0.20
C 2.21 -1.19 1.04
C 1.71 0.12 1.27
C 2.34 1.05 2.12
C 1.79 2.29 2.29
N 0.66 2.71 1.67
C 0.06 1.85 0.87
C 0.53 0.54 0.62
H -3.77 0.48 -1.40
H -2.34 -1.62 -1.17
H -1.36 -1.03 -2.54
H -0.15 -2.32 -1.11
H 1.91 -3.03 0.02
H 3.11 -1.51 1.54
H 3.26 0.78 2.63
H 2.26 3.02 2.94
H -0.84 2.19 0.38

Rotational constants (GHz): 1.213, 0.326, 0.263

### C#C[C@@H]1O[C@@H]1OC(F)(F)F, C5H3F3O2

13
C#C[C@@H]1O[C@@H]1OC(F)(F)F C5H3F3O2
C 1.34 -0.74 -2.60
C 0.40 -0.81 -1.86
C -0.73 -0.94 -0.98
O -1.46 0.28 -0.67
C -0.72 -0.33 0.35
O 0.45 0.31 0.73
C 0.32 1.14 1.79
F -0.60 2.08 1.58
F -0.02 0.48 2.90
F 1.49 1.73 1.99
H 2.18 -0.67 -3.25
H -1.36 -1.80 -1.14
H -1.28 -0.74 1.18

Rotational constants (GHz): 2.646, 0.839, 0.745